Conformers, calculated (isolated molecules, atoms numbered as in the SMILES, hydrogens last, machine-learned potential, ±0.1 kcal/mol):

NC(=O)[C@H]1CN[C@H]2C[C@@H](NC(=O)c3cncnn3)CC[C@@]2(N)NC1:

conformer: shape, relative energy (kcal/mol)
- 1: H25-N1-C2-O3 174°; N1-C2-C4-C5 -45°; C8-C9-N10-C11 -77°; C9-N10-C11-O12 0°; N10-C11-C13-C14 179°; hydrogen bond N1-H···N6 2.21 Å, 0.00
- 2: H25-N1-C2-O3 4°; N1-C2-C4-C5 -47°; C8-C9-N10-C11 -80°; C9-N10-C11-O12 -1°; N10-C11-C13-C14 177°; hydrogen bond N1-H···N6 2.21 Å, 0.64
- 3: H25-N1-C2-O3 -175°; N1-C2-C4-C5 133°; C8-C9-N10-C11 -82°; C9-N10-C11-O12 -1°; N10-C11-C13-C14 178°, 2.00
- 4: H25-N1-C2-O3 -178°; N1-C2-C4-C5 120°; C8-C9-N10-C11 -77°; C9-N10-C11-O12 0°; N10-C11-C13-C14 179°, 2.37
- 5: H25-N1-C2-O3 -176°; N1-C2-C4-C5 103°; C8-C9-N10-C11 -85°; C9-N10-C11-O12 -2°; N10-C11-C13-C14 179°, 3.39

NC(=O)[C@H]1CN[C@@H]2C[C@H](NC(=O)c3cncnn3)CC[C@]2(N)NC1:

- 1: H25-N1-C2-O3 -178°; N1-C2-C4-C5 101°; C8-C9-N10-C11 158°; C9-N10-C11-O12 0°; N10-C11-C13-C14 179°; N6 on C7 equatorial; N10 on C9 equatorial; N22 on C21 equatorial; N23 on C21 axial; hydrogen bond N22-H···O3 2.12 Å, 0.00
- 2: H25-N1-C2-O3 3°; N1-C2-C4-C5 166°; C8-C9-N10-C11 -61°; C9-N10-C11-O12 1°; N10-C11-C13-C14 179°; N6 on C7 equatorial; N10 on C9 equatorial; N22 on C21 equatorial; N23 on C21 axial; hydrogen bond N22-H···O3 2.20 Å, 2.52
- 3: H25-N1-C2-O3 4°; N1-C2-C4-C5 -83°; C8-C9-N10-C11 -63°; C9-N10-C11-O12 0°; N10-C11-C13-C14 -179°; N6 on C7 equatorial; N10 on C9 equatorial; N22 on C21 equatorial; N23 on C21 axial; hydrogen bond N1-H···N22 2.03 Å, 2.55
- 4: H25-N1-C2-O3 -173°; N1-C2-C4-C5 -81°; C8-C9-N10-C11 157°; C9-N10-C11-O12 -2°; N10-C11-C13-C14 178°; hydrogen bond N1-H···N23 2.17 Å, 4.52
- 5: H25-N1-C2-O3 -165°; N1-C2-C4-C5 -104°; C8-C9-N10-C11 71°; C9-N10-C11-O12 1°; N10-C11-C13-C14 -180°; hydrogen bond N1-H···N23 2.01 Å, 5.79

CO/C(C)=N\Cc1ccc(C#N)cc1:

- 1: C1-O2-C3-C4 -1°; C3-N5-C6-C7 -179°; N5-C6-C7-C8 178°, 0.00
- 2: C1-O2-C3-C4 3°; C3-N5-C6-C7 -84°; N5-C6-C7-C8 -63°, 0.66
- 3: C1-O2-C3-C4 7°; C3-N5-C6-C7 -87°; N5-C6-C7-C8 -71°, 0.69

CS[C@H]1[C@H](NC(=O)[C@H]2CCS[C@@H]3CCCC[C@H]3CC2)CO[C@H]1C:

- 1: C1-S2-C3-C4 -46°; C3-C4-N5-C6 105°; C4-N5-C6-O7 13°; N5-C6-C8-C9 92°; S11 on C12 equatorial; C18 on C17 equatorial, 0.00
- 2: C1-S2-C3-C4 159°; C3-C4-N5-C6 -52°; C4-N5-C6-O7 -7°; N5-C6-C8-C9 134°; S11 on C12 equatorial; C18 on C17 equatorial, 0.69
- 3: C1-S2-C3-C4 -42°; C3-C4-N5-C6 173°; C4-N5-C6-O7 10°; N5-C6-C8-C9 100°; S11 on C12 equatorial; C18 on C17 equatorial, 1.02
- 4: C1-S2-C3-C4 -39°; C3-C4-N5-C6 162°; C4-N5-C6-O7 9°; N5-C6-C8-C9 -31°; S11 on C12 equatorial; C18 on C17 equatorial, 2.39
- 5: C1-S2-C3-C4 -47°; C3-C4-N5-C6 -50°; C4-N5-C6-O7 -12°; N5-C6-C8-C9 132°; S11 on C12 equatorial; C18 on C17 equatorial, 2.85

O=C/C=C/C=C/F:

- 1: O1-C2-C3-C4 -180°; C3-C4-C5-C6 -180°, 0.00
- 2: O1-C2-C3-C4 0°; C3-C4-C5-C6 180°, 1.51
- 3: O1-C2-C3-C4 -178°; C3-C4-C5-C6 -32°, 3.05
- 4: O1-C2-C3-C4 4°; C3-C4-C5-C6 35°, 4.92

O=C/C=C/C=C\F:

- 1: O1-C2-C3-C4 -180°; C3-C4-C5-C6 180°, 0.00
- 2: O1-C2-C3-C4 0°; C3-C4-C5-C6 -180°, 2.09
- 3: O1-C2-C3-C4 179°; C3-C4-C5-C6 0°, 2.49
- 4: O1-C2-C3-C4 0°; C3-C4-C5-C6 -1°, 4.07